One bond to hydrogen stretched or pressed, calculated positions (Å) and forces (kcal/mol/Å, ±0.2). Atoms in the order of the SMILES, hydrogens last

molecule,bond,relaxed length (Å),length (Å),"force on H, away from its neighbour (kcal/mol/Å)",energy above the relaxed shape (kcal/mol)
C=C[C@H](O/C=C\[SiH3])c1ccco1,C3–H16,1.096,1.315,-85.2,11.5

C=C[C@H](O/C=C\[SiH3])c1ccco1:

atom x y z Fx Fy Fz
C1 1.525 -2.482 -0.217 -0.5 0.4 0.0
C2 1.470 -1.622 0.796 -3.3 0.6 3.6
C3 0.374 -0.621 1.000 -31.2 -13.8 59.7
O4 -0.613 -0.816 -0.012 3.2 0.3 8.0
C5 -1.818 -0.228 0.210 -1.7 1.4 -0.2
C6 -2.733 -0.183 -0.761 0.4 -0.2 -0.2
Si7 -2.395 -0.855 -2.453 -0.4 0.4 -0.4
C8 0.913 0.769 0.979 -5.9 -2.5 6.4
C9 1.984 1.344 0.376 1.4 -0.9 -0.9
C10 1.923 2.738 0.693 -0.8 0.1 0.2
C11 0.820 2.899 1.463 -0.5 0.4 0.3
O12 0.189 1.710 1.654 1.0 0.9 -0.7
H13 2.349 -3.175 -0.301 0.3 0.1 0.0
H14 0.753 -2.510 -0.970 -0.1 -0.3 0.0
H15 2.250 -1.597 1.547 -0.1 0.3 -0.2
H16 -0.188 -0.822 2.172 37.2 13.9 -75.4
H17 -1.966 0.172 1.208 0.4 -0.6 -0.3
H18 -3.683 0.265 -0.504 0.0 0.0 0.1
H19 -3.597 -0.669 -3.290 0.1 0.0 -0.1
H20 -2.076 -2.296 -2.408 0.2 -0.3 0.1
H21 -1.262 -0.155 -3.092 0.0 -0.1 0.0
H22 2.717 0.834 -0.223 -0.2 0.1 0.2
H23 2.605 3.511 0.390 0.4 0.2 -0.2
H24 0.369 3.751 1.938 0.3 -0.4 -0.3